**Reaction enthalpies from bond strengths, computed (isolated molecules, 298.15 K, bond dissociation enthalpies in kJ/mol, ±2 kJ/mol)**

CCC1CC(Cl)OC1=O + C → CC1CC(Cl)OC1=O + CC; broken C-C in CCC1CC(Cl)OC1=O 357.1, C-H in C 438.0; formed C-C in CC1CC(Cl)OC1=O 360.5, C-H in CC 422.8; ΔH 795.1 - 783.3 = 11.8 kJ/mol

C#CC(C)(C)CC(=O)O + [H][H] → C#CC(C)(C)CC=O + O; broken C-O in C#CC(C)(C)CC(=O)O 455.6, H-H in [H][H] 435.4; formed C-H in C#CC(C)(C)CC=O 373.0, O-H in O 496.4; ΔH 891.0 - 869.4 = 21.6 kJ/mol

NCC1CCC1=O + N → NN + CC1CCC1=O; broken N-C in NCC1CCC1=O 359.3, N-H in N 448.6; formed N-N in NN 273.5, C-H in CC1CCC1=O 421.5; ΔH 807.9 - 695.0 = 112.9 kJ/mol

CS(=O)(=O)c1nc(F)cc(C(F)(F)F)n1 + CCl → CS(C)(=O)=O + Fc1cc(C(F)(F)F)nc(Cl)n1; broken S-C in CS(=O)(=O)c1nc(F)cc(C(F)(F)F)n1 303.4, C-Cl in CCl 349.7; formed S-C in CS(C)(=O)=O 302.3, C-Cl in Fc1cc(C(F)(F)F)nc(Cl)n1 391.4; ΔH 653.1 - 693.7 = -40.6 kJ/mol